**Conformers (calculated, gas phase, atoms numbered as in the SMILES, hydrogens last, from a machine-learned potential, ±0.4 kJ/mol)**

FC[P@H]c1ccco1

| conformer | shape | energy above the lowest (kJ/mol) |
| --- | --- | --- |
| 1 | F1-C2-P3-C4 53°; C2-P3-C4-C5 -71° | 0.0 |
| 2 | F1-C2-P3-C4 -86°; C2-P3-C4-C5 130° | 0.2 |
| 3 | F1-C2-P3-C4 179°; C2-P3-C4-C5 125° | 1.5 |

C[S@](=O)[C@H]1C[C@H]1C=O

| conformer | shape | energy above the lowest (kJ/mol) |
| --- | --- | --- |
| 1 | C1-S2-C4-C5 91°; C5-C6-C7-O8 -149° | 0.0 |
| 2 | C1-S2-C4-C5 -156°; C5-C6-C7-O8 -157° | 2.9 |
| 3 | C1-S2-C4-C5 -147°; C5-C6-C7-O8 58° | 7.4 |
| 4 | C1-S2-C4-C5 10°; C5-C6-C7-O8 -4° | 11.5 |

C[S@](=O)[C@@H]1C[C@H]1C=O

| conformer | shape | energy above the lowest (kJ/mol) |
| --- | --- | --- |
| 1 | C1-S2-C4-C5 147°; C5-C6-C7-O8 36° | 0.0 |
| 2 | C1-S2-C4-C5 -96°; C5-C6-C7-O8 28° | 7.8 |

C[S@](=O)[C@@H]1C[C@@H]1C=O

| conformer | shape | energy above the lowest (kJ/mol) |
| --- | --- | --- |
| 1 | C1-S2-C4-C5 143°; C5-C6-C7-O8 160° | 0.0 |
| 2 | C1-S2-C4-C5 -96°; C5-C6-C7-O8 -10° | 8.2 |
| 3 | C1-S2-C4-C5 -95°; C5-C6-C7-O8 142° | 8.5 |

NC(=O)[C@H]1CC=CC(=O)C1

| conformer | shape | energy above the lowest (kJ/mol) |
| --- | --- | --- |
| 1 | H11-N1-C2-O3 -177°; N1-C2-C4-C5 137° | 0.0 |
| 2 | H11-N1-C2-O3 178°; N1-C2-C4-C5 -137° | 4.6 |

Cc1cc2ccnc(Oc3cccc(O)c3)c2cc1O

| conformer | shape | energy above the lowest (kJ/mol) |
| --- | --- | --- |
| 1 | N7-C8-O9-C10 6°; C8-O9-C10-C11 -119°; C13-C14-O15-H30 178°; C18-C19-O20-H33 1° | 0.0 |
| 2 | N7-C8-O9-C10 6°; C8-O9-C10-C11 -108°; C13-C14-O15-H30 1°; C18-C19-O20-H33 -1° | 0.4 |
| 3 | N7-C8-O9-C10 -11°; C8-O9-C10-C11 -62°; C13-C14-O15-H30 1°; C18-C19-O20-H33 1° | 0.4 |
| 4 | N7-C8-O9-C10 -6°; C8-O9-C10-C11 119°; C13-C14-O15-H30 0°; C18-C19-O20-H33 0° | 0.6 |